# Tautomeric equilibria, calculated (isolated molecules, 298.15 K, ±0.016 to 0.04 eV)

{"tautomer_a": "CC1=C(O)NC(=O)C1c1ccc(N)cc1", "tautomer_b": "CC1C(=O)NC(=O)C1c1ccc(N)cc1", "delta_h_a_to_b_ev": -1.008, "delta_g_a_to_b_ev": -0.968}
{"tautomer_a": "CC1C(O)=NC(=O)C1c1ccc(N)cc1", "tautomer_b": "CC1C(=O)NC(=O)C1c1ccc(N)cc1", "delta_h_a_to_b_ev": -0.717, "delta_g_a_to_b_ev": -0.723}
{"tautomer_a": "CC1=C(O)N=C(O)C1c1ccc(N)cc1", "tautomer_b": "CC1C(=O)NC(=O)C1c1ccc(N)cc1", "delta_h_a_to_b_ev": -1.374, "delta_g_a_to_b_ev": -1.352}
{"tautomer_a": "Cc1c(O)[nH]c(O)c1-c1ccc(N)cc1", "tautomer_b": "CC1C(=O)NC(=O)C1c1ccc(N)cc1", "delta_h_a_to_b_ev": -1.441, "delta_g_a_to_b_ev": -1.376}
{"tautomer_a": "C=C(O)NN1CCN(N(C)C)CC1", "tautomer_b": "CC(=O)NN1CCN(N(C)C)CC1", "delta_h_a_to_b_ev": -0.920, "delta_g_a_to_b_ev": -0.962}
{"tautomer_a": "CC(O)=NN1CCN(N(C)C)CC1", "tautomer_b": "CC(=O)NN1CCN(N(C)C)CC1", "delta_h_a_to_b_ev": -0.391, "delta_g_a_to_b_ev": -0.412}
{"tautomer_a": "OC#CCc1ccncc1", "tautomer_b": "O=C=CCc1ccncc1", "delta_h_a_to_b_ev": -1.291, "delta_g_a_to_b_ev": -1.250}
{"tautomer_a": "C=C(O)OCNS(=O)(=O)c1cccc(C)c1", "tautomer_b": "CC(=O)OCNS(=O)(=O)c1cccc(C)c1", "delta_h_a_to_b_ev": -1.180, "delta_g_a_to_b_ev": -1.200}
{"tautomer_a": "N#CC1CC1N=C(O)O", "tautomer_b": "N#CC1CC1NC(=O)O", "delta_h_a_to_b_ev": -0.723, "delta_g_a_to_b_ev": -0.733}
{"tautomer_a": "C=C(O)Oc1ccc(S(C)=O)cc1", "tautomer_b": "CC(=O)Oc1ccc(S(C)=O)cc1", "delta_h_a_to_b_ev": -1.071, "delta_g_a_to_b_ev": -1.090}
{"tautomer_a": "OCC1=CSC(=Cc2ccccc2)N1", "tautomer_b": "OCc1csc(Cc2ccccc2)n1", "delta_h_a_to_b_ev": -0.740, "delta_g_a_to_b_ev": -0.740}
{"tautomer_a": "CC(F)(F)c1cc(CC(=O)C#N)cc(C(=O)O)c1CCO", "tautomer_b": "CC(F)(F)c1cc(C=C(O)C#N)cc(C(=O)O)c1CCO", "delta_h_a_to_b_ev": 0.060, "delta_g_a_to_b_ev": 0.084}
{"tautomer_a": "OC=C1C=C(c2ccco2)N=N1", "tautomer_b": "O=Cc1cc(-c2ccco2)[nH]n1", "delta_h_a_to_b_ev": -0.970, "delta_g_a_to_b_ev": -0.979}
{"tautomer_a": "O=Cc1cc(-c2ccco2)n[nH]1", "tautomer_b": "O=Cc1cc(-c2ccco2)[nH]n1", "delta_h_a_to_b_ev": 0.001, "delta_g_a_to_b_ev": 0.002}
{"tautomer_a": "O=CC1C=C(c2ccco2)N=N1", "tautomer_b": "O=Cc1cc(-c2ccco2)[nH]n1", "delta_h_a_to_b_ev": -1.350, "delta_g_a_to_b_ev": -1.329}
{"tautomer_a": "C=C1NC(CN)=CO1", "tautomer_b": "Cc1nc(CN)co1", "delta_h_a_to_b_ev": -1.068, "delta_g_a_to_b_ev": -1.094}
{"tautomer_a": "C=C(O)OC1C(=O)NC(=O)C1C(C)C", "tautomer_b": "CC(=O)OC1C(=O)NC(=O)C1C(C)C", "delta_h_a_to_b_ev": -1.058, "delta_g_a_to_b_ev": -1.095}
{"tautomer_a": "CC(=O)OC1=C(O)NC(=O)C1C(C)C", "tautomer_b": "CC(=O)OC1C(=O)NC(=O)C1C(C)C", "delta_h_a_to_b_ev": -0.956, "delta_g_a_to_b_ev": -0.927}
{"tautomer_a": "CC(=O)OC1C(O)=NC(O)=C1C(C)C", "tautomer_b": "CC(=O)OC1C(=O)NC(=O)C1C(C)C", "delta_h_a_to_b_ev": -1.441, "delta_g_a_to_b_ev": -1.429}
{"tautomer_a": "C=C(O)Oc1c(O)[nH]c(O)c1C(C)C", "tautomer_b": "CC(=O)OC1C(=O)NC(=O)C1C(C)C", "delta_h_a_to_b_ev": -2.780, "delta_g_a_to_b_ev": -2.673}
{"tautomer_a": "CSC1CCC(O)=C(C#N)C1", "tautomer_b": "CSC1CCC(=O)C(C#N)C1", "delta_h_a_to_b_ev": -0.048, "delta_g_a_to_b_ev": -0.051}
{"tautomer_a": "CSC1CC=C(O)C(C#N)C1", "tautomer_b": "CSC1CCC(=O)C(C#N)C1", "delta_h_a_to_b_ev": -0.352, "delta_g_a_to_b_ev": -0.352}